**Geometry, calculated (gas phase, Å, at the energy minimum)**

28
C8H8BrClFN5O2S2
H -3.24 0.90 0.40
Br 0.53 0.55 2.87
N 2.80 1.51 -2.76
H 2.43 0.56 0.60
H -1.72 -0.85 -1.19
C -0.73 -0.49 1.75
C 2.46 0.72 -0.47
C 1.89 -0.04 -1.46
N -1.03 -2.79 2.99
S -1.14 1.41 -1.44
C -1.45 -0.08 -0.47
C 0.52 -1.56 -0.13
S 3.23 2.01 -1.23
F -3.32 -1.09 0.57
N 2.11 0.42 -2.72
H 0.17 2.20 0.42
C -2.57 0.06 0.55
H 1.99 -2.53 0.58
H -1.52 2.76 0.53
O -1.93 0.22 1.78
H 0.68 -1.48 -2.20
O 1.42 -1.81 0.88
C -0.87 -1.79 2.44
H -0.43 3.49 -0.65
C -0.69 2.57 -0.14
Cl -0.42 -3.09 -0.53
N 1.16 -1.23 -1.35
N -0.34 -0.54 0.37

Structure: CS[C@@H]1[C@@H](F)O[C@@](Br)(C#N)N1[C@@](O)(Cl)Nc1csnn1